**Computed bond strengths of CC(C)C(O)(C#N)CB(O)O (gas phase, 298.15 K, ±0.5 kcal/mol)**

bond	radicals formed	bond dissociation enthalpy (kcal/mol)
C-C	methyl radical ([CH3]) + C[CH]C(O)(C#N)CB(O)O	88.8
C-C	isopropyl radical (C[CH]C) + N#C[C](O)CB(O)O	75.9
C-O	CC(C)[C](C#N)CB(O)O + hydroxyl radical ([OH])	84.8
C-C	CC(C)[C](O)CB(O)O + [C]#N	112.8
C-C	CC(C)[C](O)C#N + [CH2]B(O)O	74.8
C-B	[CH2]C(O)(C#N)C(C)C + O[B]O	106.4
B-O	CC(C)C(O)(C#N)C[B]O + hydroxyl radical ([OH])	150.3
C-H	[CH2]C(C)C(O)(C#N)CB(O)O + hydrogen atom ([H])	101.6
C-H	C[C](C)C(O)(C#N)CB(O)O + hydrogen atom ([H])	98.1
O-H	CC(C)C([O])(C#N)CB(O)O + hydrogen atom ([H])	106.9
C-H	CC(C)C(O)(C#N)[CH]B(O)O + hydrogen atom ([H])	96.6
O-H	CC(C)C(O)(C#N)CB([O])O + hydrogen atom ([H])	116.6